**Conformers, computed (gas phase, atoms numbered as in the SMILES, hydrogens last, ±0.1 kcal/mol)**

C=C[C@H](N/C=C\CN)C(F)F:

conformer	shape	ΔE (kcal/mol)
1	C1-C2-C3-N4 -11°; C2-C3-N4-C5 161°; C3-N4-C5-C6 147°; C5-C6-C7-N8 46°; C6-C7-N8-H21 60°; hydrogen bond N4-H···N8 2.17 Å	0.00
2	C1-C2-C3-N4 -130°; C2-C3-N4-C5 57°; C3-N4-C5-C6 145°; C5-C6-C7-N8 35°; C6-C7-N8-H21 63°; hydrogen bond N4-H···N8 2.13 Å	0.73
3	C1-C2-C3-N4 -121°; C2-C3-N4-C5 -50°; C3-N4-C5-C6 155°; C5-C6-C7-N8 -45°; C6-C7-N8-H21 -179°; hydrogen bond N4-H···N8 2.08 Å	1.04
4	C1-C2-C3-N4 -16°; C2-C3-N4-C5 -65°; C3-N4-C5-C6 -157°; C5-C6-C7-N8 41°; C6-C7-N8-H21 178°; hydrogen bond N4-H···N8 2.06 Å	1.10
5	C1-C2-C3-N4 -3°; C2-C3-N4-C5 77°; C3-N4-C5-C6 -149°; C5-C6-C7-N8 142°; C6-C7-N8-H21 179°	1.62

C=C[C@H](N/C=C/CN)C1CC1:

conformer	shape	ΔE (kcal/mol)
1	C1-C2-C3-N4 -132°; C2-C3-N4-C5 63°; C3-N4-C5-C6 14°; C5-C6-C7-N8 -113°; C6-C7-N8-H21 -64°	0.00
2	C1-C2-C3-N4 -118°; C2-C3-N4-C5 177°; C3-N4-C5-C6 -142°; C5-C6-C7-N8 -124°; C6-C7-N8-H21 -178°	0.02
3	C1-C2-C3-N4 -8°; C2-C3-N4-C5 165°; C3-N4-C5-C6 145°; C5-C6-C7-N8 -110°; C6-C7-N8-H21 51°	0.18
4	C1-C2-C3-N4 -8°; C2-C3-N4-C5 154°; C3-N4-C5-C6 -20°; C5-C6-C7-N8 -120°; C6-C7-N8-H21 -178°	0.66
5	C1-C2-C3-N4 -118°; C2-C3-N4-C5 74°; C3-N4-C5-C6 14°; C5-C6-C7-N8 -118°; C6-C7-N8-H21 -179°	0.84

C=C[C@H](N/C=C\CN)C1CC1:

conformer	shape	ΔE (kcal/mol)
1	C1-C2-C3-N4 -6°; C2-C3-N4-C5 144°; C3-N4-C5-C6 158°; C5-C6-C7-N8 50°; C6-C7-N8-H21 176°; hydrogen bond N4-H···N8 2.18 Å	0.00
2	C1-C2-C3-N4 -117°; C2-C3-N4-C5 64°; C3-N4-C5-C6 -151°; C5-C6-C7-N8 -43°; C6-C7-N8-H21 -57°; hydrogen bond N4-H···N8 2.18 Å	0.77
3	C1-C2-C3-N4 -124°; C2-C3-N4-C5 67°; C3-N4-C5-C6 147°; C5-C6-C7-N8 93°; C6-C7-N8-H21 63°	0.92
4	C1-C2-C3-N4 -125°; C2-C3-N4-C5 163°; C3-N4-C5-C6 149°; C5-C6-C7-N8 44°; C6-C7-N8-H21 175°; hydrogen bond N4-H···N8 2.17 Å	1.39
5	C1-C2-C3-N4 12°; C2-C3-N4-C5 65°; C3-N4-C5-C6 -153°; C5-C6-C7-N8 -86°; C6-C7-N8-H21 -63°	1.65

C=C[C@H](N/C=C/CN)[N+](=O)[O-]:

conformer	shape	ΔE (kcal/mol)
1	C1-C2-C3-N4 -133°; C2-C3-N4-C5 179°; C3-N4-C5-C6 -10°; C5-C6-C7-N8 -117°; C6-C7-N8-H21 52°	0.00
2	C1-C2-C3-N4 -16°; C2-C3-N4-C5 175°; C3-N4-C5-C6 -9°; C5-C6-C7-N8 114°; C6-C7-N8-H21 65°	0.04
3	C1-C2-C3-N4 -16°; C2-C3-N4-C5 175°; C3-N4-C5-C6 -10°; C5-C6-C7-N8 9°; C6-C7-N8-H21 -170°	0.36
4	C1-C2-C3-N4 -132°; C2-C3-N4-C5 179°; C3-N4-C5-C6 -9°; C5-C6-C7-N8 -12°; C6-C7-N8-H21 -71°	0.39
5	C1-C2-C3-N4 115°; C2-C3-N4-C5 175°; C3-N4-C5-C6 -9°; C5-C6-C7-N8 9°; C6-C7-N8-H21 72°	0.66

C=C[C@H](N/C=C\CN)[N+](=O)[O-]:

conformer	shape	ΔE (kcal/mol)
1	C1-C2-C3-N4 -136°; C2-C3-N4-C5 177°; C3-N4-C5-C6 146°; C5-C6-C7-N8 -27°; C6-C7-N8-H21 -179°; hydrogen bond N4-H···N8 2.01 Å	0.00
2	C1-C2-C3-N4 -134°; C2-C3-N4-C5 175°; C3-N4-C5-C6 138°; C5-C6-C7-N8 44°; C6-C7-N8-H21 -180°; hydrogen bond N4-H···N8 2.09 Å	1.35
3	C1-C2-C3-N4 -14°; C2-C3-N4-C5 172°; C3-N4-C5-C6 137°; C5-C6-C7-N8 -100°; C6-C7-N8-H21 -61°	2.58
4	C1-C2-C3-N4 -24°; C2-C3-N4-C5 -64°; C3-N4-C5-C6 -144°; C5-C6-C7-N8 -37°; C6-C7-N8-H21 177°; hydrogen bond N4-H···N8 2.08 Å	3.57
5	C1-C2-C3-N4 -120°; C2-C3-N4-C5 -49°; C3-N4-C5-C6 -148°; C5-C6-C7-N8 -42°; C6-C7-N8-H21 -180°; hydrogen bond N4-H···N8 2.08 Å	4.01

C=C[C@H](N/C=C/CN)[Si](C)(C)C:

conformer	shape	ΔE (kcal/mol)
1	C1-C2-C3-N4 -139°; C2-C3-N4-C5 65°; C3-N4-C5-C6 13°; C5-C6-C7-N8 -117°; C6-C7-N8-H22 63°	0.00
2	C1-C2-C3-N4 -137°; C2-C3-N4-C5 65°; C3-N4-C5-C6 146°; C5-C6-C7-N8 -116°; C6-C7-N8-H22 -179°	0.15
3	C1-C2-C3-N4 -136°; C2-C3-N4-C5 147°; C3-N4-C5-C6 14°; C5-C6-C7-N8 124°; C6-C7-N8-H22 178°	0.75
4	C1-C2-C3-N4 -131°; C2-C3-N4-C5 60°; C3-N4-C5-C6 -147°; C5-C6-C7-N8 112°; C6-C7-N8-H22 -51°	0.89
5	C1-C2-C3-N4 -139°; C2-C3-N4-C5 66°; C3-N4-C5-C6 145°; C5-C6-C7-N8 14°; C6-C7-N8-H22 -177°	1.22